# Bond lengths and angles, calculated (isolated molecules, atoms numbered as in the SMILES, hydrogens last)

## C[C@@H]1CS1

bond: length (Å)
C1-C2: 1.503
C2-C3: 1.479
C3-S4: 1.815
S4-C2: 1.818

angle: value (degrees)
C1-C2-C3: 119.8
C1-C2-S4: 117.9
C3-C2-S4: 65.9
C2-C3-S4: 66.1
C3-S4-C2: 48.0

## N#CC[C@@H]1CCC=C1c1ccc(Cl)cc1

bond: length (Å)
N1#C2: 1.156
C2-C3: 1.464
C3-C4: 1.539
C4-C5: 1.542
C5-C6: 1.541
C6-C7: 1.500
C7=C8: 1.339
C8-C9: 1.470
C9:C10: 1.398
C10:C11: 1.390
C11:C12: 1.387
C12-Cl13: 1.730
C12:C14: 1.389
C14:C15: 1.387
C8-C4: 1.514
C15:C9: 1.399

angle: value (degrees)
N1-C2-C3: 178.3
C2-C3-C4: 111.7
C3-C4-C5: 113.6
C3-C4-C8: 110.9
C5-C4-C8: 103.4
C4-C5-C6: 106.1
C5-C6-C7: 103.1
C6-C7-C8: 112.9
C7-C8-C9: 126.5
C7-C8-C4: 110.9
C9-C8-C4: 122.4
C8-C9-C10: 121.1
C8-C9-C15: 120.8
C10-C9-C15: 118.2

## C=CCCN(C)C(=O)COC(F)(F)F

bond: length (Å)
C1=C2: 1.332
C2-C3: 1.495
C3-C4: 1.529
C4-N5: 1.457
N5-C6: 1.452
N5-C7: 1.350
C7=O8: 1.223
C7-C9: 1.519
C9-O10: 1.437
O10-C11: 1.338
C11-F12: 1.319
C11-F13: 1.335
C11-F14: 1.341

angle: value (degrees)
C1-C2-C3: 124.0
C2-C3-C4: 113.2
C3-C4-N5: 112.7
C4-N5-C6: 117.8
C4-N5-C7: 117.2
C6-N5-C7: 125.1
N5-C7-O8: 122.9
N5-C7-C9: 117.9
O8-C7-C9: 119.2
C7-C9-O10: 108.3
C9-O10-C11: 114.8
O10-C11-F12: 108.3
O10-C11-F13: 112.7
O10-C11-F14: 112.3

## O=C1C[C@@H]1CO

bond: length (Å)
O1=C2: 1.198
C2-C3: 1.466
C3-C4: 1.571
C4-C5: 1.506
C5-O6: 1.413
C4-C2: 1.465

angle: value (degrees)
O1-C2-C3: 147.8
O1-C2-C4: 147.2
C3-C2-C4: 64.8
C2-C3-C4: 57.6
C3-C4-C5: 118.6
C3-C4-C2: 57.6
C5-C4-C2: 118.2
C4-C5-O6: 112.0

## O=[N+]([O-])c1cccc2c1sc1cccc(CCc3nnon3)c12

bond: length (Å)
O1=N2: 1.221
N2-O3: 1.227
N2-C4: 1.458
C4:C5: 1.384
C5:C6: 1.390
C6:C7: 1.388
C7:C8: 1.400
C8:C9: 1.417
C9:S10: 1.729
S10:C11: 1.740
C11:C12: 1.394
C12:C13: 1.381
C13:C14: 1.398
C14:C15: 1.388
C15-C16: 1.503
C16-C17: 1.538
C17-C18: 1.483
C18:N19: 1.385
N19:N20: 1.254
N20:O21: 1.389
O21:N22: 1.357
C15:C23: 1.412
C9:C4: 1.396
C23:C11: 1.405
C23:C8: 1.459
N22:C18: 1.299

angle: value (degrees)
O1-N2-O3: 124.7
O1-N2-C4: 118.4
O3-N2-C4: 117.0
N2-C4-C5: 118.3
N2-C4-C9: 120.2
C5-C4-C9: 121.5
C4-C5-C6: 119.1
C5-C6-C7: 120.7
C6-C7-C8: 120.9
C7-C8-C9: 118.4
C7-C8-C23: 130.2
C9-C8-C23: 111.3
C8-C9-S10: 113.4
C8-C9-C4: 119.4